Computed conformers (isolated molecules, atoms numbered as in the SMILES, hydrogens last, ±0.004 eV)

C#CC#CCCCl

| conformer | shape | relative energy (eV) |
| --- | --- | --- |
| 1 | C4-C5-C6-Cl7 180° | 0.000 |
| 2 | C4-C5-C6-Cl7 -67° | 0.037 |

CSC/N=C/CC1CC1

| conformer | shape | relative energy (eV) |
| --- | --- | --- |
| 1 | C1-S2-C3-N4 -65°; S2-C3-N4-C5 -114°; N4-C5-C6-C7 -117°; C5-C6-C7-C8 -82° | 0.000 |
| 2 | C1-S2-C3-N4 65°; S2-C3-N4-C5 115°; N4-C5-C6-C7 117°; C5-C6-C7-C8 -147° | 0.006 |
| 3 | C1-S2-C3-N4 -65°; S2-C3-N4-C5 -114°; N4-C5-C6-C7 -115°; C5-C6-C7-C8 148° | 0.006 |
| 4 | C1-S2-C3-N4 66°; S2-C3-N4-C5 115°; N4-C5-C6-C7 -120°; C5-C6-C7-C8 82° | 0.009 |

CSC/N=C\CC1CC1

| conformer | shape | relative energy (eV) |
| --- | --- | --- |
| 1 | C1-S2-C3-N4 -60°; S2-C3-N4-C5 -83°; N4-C5-C6-C7 134°; C5-C6-C7-C8 -82° | 0.000 |
| 2 | C1-S2-C3-N4 -62°; S2-C3-N4-C5 -78°; N4-C5-C6-C7 115°; C5-C6-C7-C8 149° | 0.008 |
| 3 | C1-S2-C3-N4 -63°; S2-C3-N4-C5 -76°; N4-C5-C6-C7 -146°; C5-C6-C7-C8 155° | 0.023 |
| 4 | C1-S2-C3-N4 -62°; S2-C3-N4-C5 -86°; N4-C5-C6-C7 -102°; C5-C6-C7-C8 -81° | 0.029 |
| 5 | C1-S2-C3-N4 66°; S2-C3-N4-C5 -109°; N4-C5-C6-C7 133°; C5-C6-C7-C8 81° | 0.041 |

C=C(C)/C=C/C=N/C#CC

| conformer | shape | relative energy (eV) |
| --- | --- | --- |
| 1 | C1-C2-C4-C5 180°; C4-C5-C6-N7 180° | 0.000 |
| 2 | C1-C2-C4-C5 180°; C4-C5-C6-N7 0° | 0.110 |
| 3 | C1-C2-C4-C5 -30°; C4-C5-C6-N7 180° | 0.142 |
| 4 | C1-C2-C4-C5 -33°; C4-C5-C6-N7 -4° | 0.253 |

C#C/C=C/CN(C)C

| conformer | shape | relative energy (eV) |
| --- | --- | --- |
| 1 | C3-C4-C5-N6 127°; C4-C5-N6-C7 -69° | 0.000 |
| 2 | C3-C4-C5-N6 -15°; C4-C5-N6-C7 162° | 0.022 |
| 3 | C3-C4-C5-N6 -116°; C4-C5-N6-C7 -64° | 0.063 |
| 4 | C3-C4-C5-N6 -116°; C4-C5-N6-C7 174° | 0.080 |
| 5 | C3-C4-C5-N6 0°; C4-C5-N6-C7 -68° | 0.180 |

C#C/C=C\CN(C)C

| conformer | shape | relative energy (eV) |
| --- | --- | --- |
| 1 | C3-C4-C5-N6 -127°; C4-C5-N6-C7 70° | 0.000 |
| 2 | C3-C4-C5-N6 -109°; C4-C5-N6-C7 -63° | 0.057 |
| 3 | C3-C4-C5-N6 -118°; C4-C5-N6-C7 170° | 0.083 |
| 4 | C3-C4-C5-N6 0°; C4-C5-N6-C7 -69° | 0.291 |